Effects of one substituent, computed (gas phase, 298.15 K, machine-learned potential, ±0.6 kcal/mol):

Bond dissociation enthalpy

substituent: molecule | product | bond dissociation enthalpy (kcal/mol)
- methylsulfonyl: CS(=O)(=O)CNC(=O)OC[N+](=O)[O-] | CS(=O)(=O)CN[C]=O + [O]C[N+](=O)[O-] | 101.1
- H: CNC(=O)OC[N+](=O)[O-] | CN[C]=O + [O]C[N+](=O)[O-] | 99.6
- dimethylamino: CN(C)CNC(=O)OC[N+](=O)[O-] | CN(C)CN[C]=O + [O]C[N+](=O)[O-] | 99.8
- hydroxymethyl: O=C(NCCO)OC[N+](=O)[O-] | O=[C]NCCO + [O]C[N+](=O)[O-] | 100.1
- aminomethyl: NCCNC(=O)OC[N+](=O)[O-] | NCCN[C]=O + [O]C[N+](=O)[O-] | 99.8
- vinyl: C=CCNC(=O)OC[N+](=O)[O-] | C=CCN[C]=O + [O]C[N+](=O)[O-] | 100.1
- methoxycarbonyl: COC(=O)CNC(=O)OC[N+](=O)[O-] | COC(=O)CN[C]=O + [O]C[N+](=O)[O-] | 99.7
- acetoxy: CC(=O)OCNC(=O)OC[N+](=O)[O-] | CC(=O)OCN[C]=O + [O]C[N+](=O)[O-] | 99.8
- isopropyl: CC(C)CNC(=O)OC[N+](=O)[O-] | CC(C)CN[C]=O + [O]C[N+](=O)[O-] | 100.2
- amino: NCNC(=O)OC[N+](=O)[O-] | NCN[C]=O + [O]C[N+](=O)[O-] | 99.4
- cyano: N#CCNC(=O)OC[N+](=O)[O-] | N#CCN[C]=O + [O]C[N+](=O)[O-] | 99.6
- chloro: O=C(NCCl)OC[N+](=O)[O-] | O=[C]NCCl + [O]C[N+](=O)[O-] | 100.1

Deprotonation enthalpy

substituent: molecule | product | deprotonation enthalpy (kcal/mol)
- dimethylamino: CN(C)c1cc2cccc(C#N)c2[nH]1 | CN(C)c1cc2cccc(C#N)c2[n-]1 | 336.3
- fluoro: N#Cc1cccc2cc(F)[nH]c12 | N#Cc1cccc2cc(F)[n-]c12 | 328.6
- aminomethyl: N#Cc1cccc2cc(CN)[nH]c12 | N#Cc1cccc2cc(CN)[n-]c12 | 337.5
- phenyl: N#Cc1cccc2cc(-c3ccccc3)[nH]c12 | N#Cc1cccc2cc(-c3ccccc3)[n-]c12 | 333.9
- acetoxy: CC(=O)Oc1cc2cccc(C#N)c2[nH]1 | CC(=O)Oc1cc2cccc(C#N)c2[n-]1 | 329.1
- ethyl: CCc1cc2cccc(C#N)c2[nH]1 | CCc1cc2cccc(C#N)c2[n-]1 | 339.1
- bromo: N#Cc1cccc2cc(Br)[nH]c12 | N#Cc1cccc2cc(Br)[n-]c12 | 329.4
- methyl: Cc1cc2cccc(C#N)c2[nH]1 | Cc1cc2cccc(C#N)c2[n-]1 | 339.9
- mercapto: N#Cc1cccc2cc(S)[nH]c12 | N#Cc1cccc2cc(S)[n-]c12 | 332.8
- hydroxy: N#Cc1cccc2cc(O)[nH]c12 | N#Cc1cccc2cc(O)[n-]c12 | 331.4
- acetyl: CC(=O)c1cc2cccc(C#N)c2[nH]1 | CC(=O)c1cc2cccc(C#N)c2[n-]1 | 331.9
- chloro: N#Cc1cccc2cc(Cl)[nH]c12 | N#Cc1cccc2cc(Cl)[n-]c12 | 329.8

Proton affinity

substituent: molecule | product | proton affinity (kcal/mol)
- dimethylphosphino: CP(C)CSSCC(C)(C)C | CP(C)C[SH+]SCC(C)(C)C | 201.4
- fluoromethyl: CC(C)(C)CSSCCF | CC(C)(C)CS[SH+]CCF | 195.5
- mercapto: CC(C)(C)CSSCS | CC(C)(C)CS[SH+]CS | 195.1
- 4-nitrophenyl: CC(C)(C)CSSCc1ccc([N+](=O)[O-])cc1 | CC(C)(C)CS[SH+]Cc1ccc([N+](=O)[O-])cc1 | 192.6
- H: CSSCC(C)(C)C | C[SH+]SCC(C)(C)C | 195.6
- acetamido: CC(=O)NCSSCC(C)(C)C | CC(=O)NC[SH+]SCC(C)(C)C | 200.0